**Deprotonation enthalpies of CC(=O)NCC(C)F, computed (isolated molecules, 298.15 K, ±0.5 kcal/mol)**

| ion formed | atom | deprotonation enthalpy (kcal/mol) |
| --- | --- | --- |
| CC(=O)[N-]CC(C)F | N | 355.9 |
| [CH2-]C(=O)NCC(C)F | C | 373.7 |